Reaction enthalpies from bond strengths (calculated, isolated molecules, 298.15 K, bond dissociation enthalpies in kJ/mol, ±1.8 kJ/mol):

CC1CCC(Br)C1 + [H][H] -> CC1CCCC1 + Br; broken C-Br in CC1CCC(Br)C1 288, H-H in [H][H] 435; formed C-H in CC1CCCC1 402, Br-H in Br 365; ΔH 723 - 767 = -44 kJ/mol